# Acidities (computed, isolated molecules, 298.15 K, ±0.5 kcal/mol)

## CS(=O)(=O)C1CCC1=O

| ion formed | atom | deprotonation enthalpy (kcal/mol) |
| --- | --- | --- |
| CS(=O)(=O)[C-]1CCC1=O | C | 340.9 |
| CS(=O)(=O)C1C[CH-]C1=O | C | 347.4 |
| [CH2-]S(=O)(=O)C1CCC1=O | C | 359.9 |

## C=CC=NC(C)=O

| ion formed | atom | deprotonation enthalpy (kcal/mol) |
| --- | --- | --- |
| C=CC=NC([CH2-])=O | C | 361.2 |

## C#CCCCC1CC1

| ion formed | atom | deprotonation enthalpy (kcal/mol) |
| --- | --- | --- |
| [C-]#CCCCC1CC1 | C | 378.8 |

## COCC(C)OO

| ion formed | atom | deprotonation enthalpy (kcal/mol) |
| --- | --- | --- |
| COCC(C)O[O-] | O | 366.2 |

## OB(O)C1C=CNC=C1

| ion formed | atom | deprotonation enthalpy (kcal/mol) |
| --- | --- | --- |
| [O-]B(O)C1C=CNC=C1 | O | 357.4 |
| OB(O)C1C=C[N-]C=C1 | N | 360.2 |